**Binding of pairs of molecules, calculated (gas phase, best geometry found, against the relaxed molecules far apart, machine-learned potential, ±0.004 eV)**

pair: binding energy (eV) | closest contact
- NC(N)=O with CC(C)(C)C: 0.128 | H···H 2.32 Å
- CC(=S)C(F)F with COC=O: 0.152 | H···O 2.26 Å
- COCC(=N)[SiH3] with CN: 0.199 | H···N 2.15 Å
- SC/C=C/CCl with CC#N: 0.214 | H···N 2.52 Å
- C[P@@H]C(C)C with CNC(C)=O: 0.224 | H···H 2.56 Å
- Oc1ccn[nH]1 with F: 0.528 | N···H 1.69 Å